## Computed electron affinities of radicals (isolated molecules, 298.15 K, machine-learned potential, ±1.9 kJ/mol)

| radical | anion | electron affinity (kJ/mol) |
| --- | --- | --- |
| CCC(C)=N[O] | CCC(C)=N[O-] | 136 |
| CC(N)=N[O] | CC(N)=N[O-] | 145 |
| CC([NH])=NO | CC([NH-])=NO | 146 |
| CC(CP(C)C)=N[O] | CC(CP(C)C)=N[O-] | 160 |
| CC(Cc1ccccc1)=N[O] | CC(Cc1ccccc1)=N[O-] | 164 |
| CCC(COC)=N[O] | CCC(COC)=N[O-] | 166 |
| CC(Cl)=N[O] | CC(Cl)=N[O-] | 192 |
| CCC(Cc1ccc(C#N)cc1)=N[O] | CCC(Cc1ccc(C#N)cc1)=N[O-] | 202 |
| CCC(COC(F)(F)F)=N[O] | CCC(COC(F)(F)F)=N[O-] | 202 |
| CCC(Cc1ccc([N+](=O)[O-])cc1)=N[O] | CCC(Cc1ccc([N+](=O)[O-])cc1)=N[O-] | 207 |
| CCC(=N[O])c1ccc(C#N)cc1 | CCC(=N[O-])c1ccc(C#N)cc1 | 235 |
| CC([S])=NO | CC([S-])=NO | 235 |